Geometry and vibrations (calculated, isolated molecules, Å, at the energy minimum)

**F[C@@H](C[SiH3])c1ccc(Cl)cc1, C8H10ClFSi**

Vibrational wavenumbers, cm⁻¹: 36, 46, 96, 147, 152, 169, 239, 272, 326, 393, 398, 415, 508, 532, 545, 622, 641, 676, 732, 773, 795, 842, 846, 899, 944, 964, 965, 970, 985, 1026, 1038, 1059, 1119, 1120, 1167, 1195, 1209, 1245, 1308, 1326, 1366, 1388, 1442, 1459, 1533, 1624, 1650, 2242, 2260, 2266, 3038, 3059, 3096, 3177, 3193, 3213, 3214
Zero-point energy: 406 kJ/mol
Entropy at 298.15 K (vibrations below 60 cm^-1 counted as 60): 444.9 J/(mol K)
Rotational constants (GHz): 1.504, 0.418, 0.367

21
F[C@@H](C[SiH3])c1ccc(Cl)cc1 C8H10ClFSi
F -1.3735 -1.9424 -1.4548
C -1.2986 -0.7015 -0.8154
C -2.0035 -0.8105 0.5213
Si -2.0268 0.7834 1.5177
C 0.1447 -0.3049 -0.6857
C 1.0865 -1.2224 -0.2223
C 2.4087 -0.8445 -0.0375
C 2.7838 0.4660 -0.3112
Cl 4.4294 0.9446 -0.0705
C 1.8648 1.3931 -0.7786
C 0.5452 0.9962 -0.9698
H -1.8170 0.0091 -1.4619
H -1.5120 -1.5851 1.1152
H -3.0320 -1.1347 0.3508
H -2.9979 0.6437 2.6190
H -2.4414 1.9059 0.6499
H -0.6954 1.0808 2.0762
H 0.7854 -2.2408 -0.0189
H 3.1453 -1.5511 0.3148
H 2.1800 2.4027 -0.9952
H -0.1756 1.7123 -1.3434

**CSCOCC(N)=O, C4H9NO2S**

Vibrational wavenumbers, cm⁻¹: 28, 48, 83, 140, 157, 188, 242, 290, 341, 454, 485, 537, 569, 677, 710, 758, 885, 920, 980, 997, 1041, 1050, 1108, 1130, 1256, 1295, 1339, 1362, 1373, 1421, 1472, 1479, 1492, 1501, 1611, 1776, 3031, 3033, 3048, 3082, 3120, 3139, 3154, 3607, 3750
Zero-point energy: 360 kJ/mol
Entropy at 298.15 K (vibrations below 60 cm^-1 counted as 60): 415.4 J/(mol K)
Rotational constants (GHz): 3.615, 0.776, 0.745

17
CSCOCC(N)=O C4H9NO2S
C 1.3324 2.0793 -1.0561
S 0.3919 2.3086 0.4633
C 0.7841 0.7363 1.2532
O 0.2988 -0.3991 0.5794
C -1.1086 -0.5316 0.6462
C -1.5719 -1.7342 -0.1491
N -0.6116 -2.3665 -0.8579
O -2.7420 -2.0619 -0.1372
H 1.1680 2.9610 -1.6698
H 2.3949 1.9861 -0.8404
H 0.9799 1.2014 -1.5908
H 1.8640 0.6175 1.3026
H 0.3760 0.7983 2.2653
H -1.4375 -0.6672 1.6799
H -1.6038 0.3531 0.2402
H 0.3463 -2.0864 -0.7639
H -0.8609 -3.1947 -1.3649